# Heats of reaction (computed, isolated molecules, 298.15 K, ±1 kcal/mol)

reaction,ΔH (kcal/mol),ΔG (kcal/mol)
N#CCC(CC=O)Cc1ccc([N+](=O)[O-])cc1 + nitric acid (O[N+](=O)[O-]) = N#CCC(CC=O)Cc1ccc([N+](=O)[O-])c([N+](=O)[O-])c1 + water (O),-18.4,-16.6
N#CCC(CC=O)Cc1ccc([N+](=O)[O-])cc1 + chlorine (ClCl) = N#CCC(Cl)(CC=O)Cc1ccc([N+](=O)[O-])cc1 + hydrogen chloride (Cl),-28.0,-26.8